**Electron affinities of radicals, calculated (gas phase, 298.15 K, from a machine-learned potential, ±1.9 kJ/mol)**

radical: anion, electron affinity (kJ/mol)
[NH]C1CCC(F)C1=O: [NH-]C1CCC(F)C1=O, 175.1
N[C]1CCC(F)C1=O: N[C-]1CCC(F)C1=O, 133.5
NC1CC[C](F)C1=O: NC1CC[C-](F)C1=O, 184.2
[NH]NC1CNCNC1: [NH-]NC1CNCNC1, 55.7
N[N]C1CNCNC1: N[N-]C1CNCNC1, 30.0
NNC1C[N]CNC1: NNC1C[N-]CNC1, 115.4
CP(C)CC[NH]: CP(C)CC[NH-], 95.9
O=C1[CH]CC1[N+](=O)[O-]: O=C1[CH-]CC1[N+](=O)[O-], 256.4
N#C[C](N)CCCO: N#C[C-](N)CCCO, 126.6
N#CC([NH])CCCO: N#CC([NH-])CCCO, 237.4
N#CC(N)CCC[O]: N#CC(N)CCC[O-], 259.8